## Effects of one substituent (computed, isolated molecules, 298.15 K, ±2 kJ/mol)

### Bond dissociation enthalpy

| substituent | molecule | product | bond dissociation enthalpy (kJ/mol) |
| --- | --- | --- | --- |
| tert-butyl | CN(CC(C)(C)C)C(=O)CBr | C[N]CC(C)(C)C + O=[C]CBr | 373.7 |
| trifluoromethyl | CN(CC(F)(F)F)C(=O)CBr | C[N]CC(F)(F)F + O=[C]CBr | 375.4 |
| cyano | CN(CC#N)C(=O)CBr | C[N]CC#N + O=[C]CBr | 376.3 |
| methyl | CCN(C)C(=O)CBr | CC[N]C + O=[C]CBr | 376.9 |
| dimethylamino | CN(C)CN(C)C(=O)CBr | C[N]CN(C)C + O=[C]CBr | 380.0 |
| acetyl | CC(=O)CN(C)C(=O)CBr | C[N]CC(C)=O + O=[C]CBr | 381.8 |
| hydroxy | CN(CO)C(=O)CBr | C[N]CO + O=[C]CBr | 382.7 |
| benzyl | CN(CCc1ccccc1)C(=O)CBr | C[N]CCc1ccccc1 + O=[C]CBr | 387.1 |

### Loss of hydrogen from the alcohol

| substituent | molecule | product | reaction enthalpy (kJ/mol) |
| --- | --- | --- | --- |
| carbamoyl | C#CC(O)C(=O)OCC(N)=O | C#CC(=O)C(=O)OCC(N)=O + [H][H] | 92.3 |
| methoxy | C#CC(O)C(=O)OCOC | C#CC(=O)C(=O)OCOC + [H][H] | 94.7 |
| fluoro | C#CC(O)C(=O)OCF | C#CC(=O)C(=O)OCF + [H][H] | 95.5 |
| formyl | C#CC(O)C(=O)OCC=O | C#CC(=O)C(=O)OCC=O + [H][H] | 95.5 |
| ethyl | C#CC(O)C(=O)OCCC | C#CC(=O)C(=O)OCCC + [H][H] | 95.7 |
| ethynyl | C#CCOC(=O)C(O)C#C | C#CCOC(=O)C(=O)C#C + [H][H] | 95.9 |
| nitro | C#CC(O)C(=O)OC[N+](=O)[O-] | C#CC(=O)C(=O)OC[N+](=O)[O-] + [H][H] | 96.1 |
| acetamido | C#CC(O)C(=O)OCNC(C)=O | C#CC(=O)C(=O)OCNC(C)=O + [H][H] | 97.4 |

### Proton affinity

| substituent | molecule | product | proton affinity (kJ/mol) |
| --- | --- | --- | --- |
| methylsulfonyl | C#Cc1nccc(S(C)(=O)=O)n1 | C#Cc1nc(S(C)(=O)=O)cc[nH+]1 | 867.5 |
| bromo | C#Cc1nccc(Br)n1 | C#Cc1nc(Br)cc[nH+]1 | 886.5 |
| ethynyl | C#Cc1ccnc(C#C)n1 | C#Cc1cc[nH+]c(C#C)n1 | 900.8 |
| 2-hydroxyethyl | C#Cc1nccc(CCO)n1 | C#Cc1nc(CCO)cc[nH+]1 | 919.5 |
| 2-oxopropyl | C#Cc1nccc(CC(C)=O)n1 | C#Cc1nc(CC(C)=O)cc[nH+]1 | 919.7 |
| vinyl | C#Cc1nccc(C=C)n1 | C#Cc1nc(C=C)cc[nH+]1 | 920.2 |
| tert-butyl | C#Cc1nccc(C(C)(C)C)n1 | C#Cc1nc(C(C)(C)C)cc[nH+]1 | 923.6 |
| phenyl | C#Cc1nccc(-c2ccccc2)n1 | C#Cc1nc(-c2ccccc2)cc[nH+]1 | 931.3 |